Reaction energies (computed, gas phase, 298.15 K, ±0.7 kcal/mol)

| reaction | type | heat of reaction (kcal/mol) | Gibbs energy of reaction (kcal/mol) |
| --- | --- | --- | --- |
| CSCNC(=O)OCBr + hydrogen chloride (Cl) ⇌ CSCNC(=O)OCCl + hydrogen bromide (Br) | exchange of bromine for chlorine | 1.6 | 1.3 |
| CSCNC(=O)OCBr + hydrogen peroxide (OO) ⇌ CS(=O)CNC(=O)OCBr + water (O) | oxidation of the sulfur atom with hydrogen peroxide | -52.2 | -50.6 |
| CSCNC(=O)OCBr + ammonia (N) ⇌ CSCNC(=O)OCN + hydrogen bromide (Br) | exchange of bromine for amino | -1.4 | -1.5 |
| CSCNC(=O)OCBr + water (O) ⇌ CSCNC(=O)O + OCBr | hydrolysis of the C(=O)-O bond | 1.4 | -0.7 |
| CSCNC(=O)OCBr + water (O) ⇌ CSCN + O=C(O)OCBr | hydrolysis of the C(=O)-N bond | 9.8 | 7.9 |
| CSCNC(=O)OCBr + chlorine (ClCl) ⇌ CSCNC(=O)OC(Cl)Br + hydrogen chloride (Cl) | chlorination of a saturated carbon | -24.8 | -24.2 |
| CSCNC(=O)OCBr + chlorine (ClCl) ⇌ O=C(NCSCCl)OCBr + hydrogen chloride (Cl) | chlorination of a saturated carbon | -25.4 | -24.3 |
| CSCNC(=O)OCC(=O)O + methanol (CO) ⇌ COC(=O)COC(=O)NCSC + water (O) | esterification with methanol | -5.3 | -3.9 |
| CSCNC(=O)OCC(=O)O + water (O) ⇌ CSCNC(=O)O + O=C(O)CO | hydrolysis of the C(=O)-O bond | 2.1 | -0.2 |
| CSCNC(=O)OCC(=O)O ⇌ COC(=O)NCSC + carbon dioxide (O=C=O) | loss of carbon dioxide | -6.4 | -18.0 |
| CSCNC(=O)OCC(=O)O + hydrogen peroxide (OO) ⇌ CS(=O)CNC(=O)OCC(=O)O + water (O) | oxidation of the sulfur atom with hydrogen peroxide | -52.6 | -50.8 |
| CSCNC(=O)OCC(=O)O + water (O) ⇌ CSCN + O=C(O)COC(=O)O | hydrolysis of the C(=O)-N bond | 10.1 | 8.1 |
| CSCNC(=O)OCC(=O)O + chlorine (ClCl) ⇌ O=C(O)COC(=O)NCSCCl + hydrogen chloride (Cl) | chlorination of a saturated carbon | -25.4 | -24.7 |
| CSCNC(=O)OCC(=O)O + methylamine (CN) ⇌ CNC(=O)COC(=O)NCSC + water (O) | condensation of the acid with methylamine | -6.8 | -6.3 |
| CSCNC(=O)OCC(=O)O + methane (C) ⇌ acetic acid (CC(=O)O) + COC(=O)NCSC | exchange of groups with methane | 2.7 | -0.9 |
| CSCNC(=O)OCC(C)=O + hydroxylamine (NO) ⇌ CSCNC(=O)OCC(C)=NO + water (O) | oxime formation | -9.6 | -8.1 |
| CSCNC(=O)OCC(C)=O + chlorine (ClCl) ⇌ CSCNC(=O)OC(Cl)C(C)=O + hydrogen chloride (Cl) | chlorination of a saturated carbon | -25.3 | -25.4 |
| CSCNC(=O)OCC(C)=O + water (O) ⇌ CC(=O)CO + CSCNC(=O)O | hydrolysis of the C(=O)-O bond | 1.7 | -0.8 |
| CSCNC(=O)OCC(C)=O + hydrogen cyanide (C#N) ⇌ CSCNC(=O)OCC(C)(O)C#N | addition of hydrogen cyanide to the carbonyl group | -11.4 | 0.5 |
| CSCNC(=O)OCC(C)=O + water (O) ⇌ CC(=O)COC(=O)O + CSCN | hydrolysis of the C(=O)-N bond | 10.1 | 8.0 |
| CSCNC(=O)OCC(C)=O + methylamine (CN) ⇌ CN=C(C)COC(=O)NCSC + water (O) | imine formation with methylamine | 1.2 | 3.2 |
| CSCNC(=O)OCC(C)=O + hydrogen ([H][H]) ⇌ CSCNC(=O)OCC(C)O | hydrogenation of the C=O bond | -15.8 | -6.4 |
| CSCNC(=O)OCC(C)=O + methane (C) ⇌ acetaldehyde (CC=O) + CCOC(=O)NCSC | exchange of groups with methane | 8.2 | 5.7 |
| CSCNC(=O)OCC(C)C + water (O) ⇌ CC(C)CO + CSCNC(=O)O | hydrolysis of the C(=O)-O bond | 4.7 | 2.4 |
| CSCNC(=O)OCC(C)C + chlorine (ClCl) ⇌ CSC(Cl)NC(=O)OCC(C)C + hydrogen chloride (Cl) | chlorination of a saturated carbon | -27.9 | -27.5 |
| CSCNC(=O)OCC(C)C + water (O) ⇌ CC(C)COC(=O)O + CSCN | hydrolysis of the C(=O)-N bond | 8.3 | 6.3 |
| CSCNC(=O)OCC(C)C + hydrogen peroxide (OO) ⇌ CC(C)COC(=O)NCS(C)=O + water (O) | oxidation of the sulfur atom with hydrogen peroxide | -52.2 | -50.8 |
| CSCNC(=O)OCC(C)C + chlorine (ClCl) ⇌ CC(C)COC(=O)NCSCCl + hydrogen chloride (Cl) | chlorination of a saturated carbon | -26.5 | -25.3 |
| CSCNC(=O)OCC(C)C + methane (C) ⇌ propane (CCC) + CCOC(=O)NCSC | exchange of groups with methane | 4.6 | 2.5 |
| CSCNC(=O)OCC(F)(F)F + chlorine (ClCl) ⇌ O=C(NCSCCl)OCC(F)(F)F + hydrogen chloride (Cl) | chlorination of a saturated carbon | -26.2 | -25.4 |
| CSCNC(=O)OCC(F)(F)F + water (O) ⇌ CSCNC(=O)O + OCC(F)(F)F | hydrolysis of the C(=O)-O bond | 1.9 | -0.2 |
| CSCNC(=O)OCC(F)(F)F + hydrogen peroxide (OO) ⇌ CS(=O)CNC(=O)OCC(F)(F)F + water (O) | oxidation of the sulfur atom with hydrogen peroxide | -51.6 | -50.0 |
| CSCNC(=O)OCC(F)(F)F + methane (C) ⇌ CCOC(=O)NCSC + fluoroform (FC(F)F) | exchange of groups with methane | 4.6 | 2.6 |
| CSCNC(=O)OCC(F)(F)F + water (O) ⇌ CSCN + O=C(O)OCC(F)(F)F | hydrolysis of the C(=O)-N bond | 9.7 | 7.7 |
| CSCNC(=O)OCC(F)(F)F + chlorine (ClCl) ⇌ CSCNC(=O)OC(Cl)C(F)(F)F + hydrogen chloride (Cl) | chlorination of a saturated carbon | -26.1 | -25.3 |
| CSCNC(=O)OCC(F)(F)F + methane (C) ⇌ CC(F)(F)F + COC(=O)NCSC | exchange of groups with methane | -0.5 | -2.8 |
| CSCNC(=O)OCC=O + methane (C) ⇌ acetaldehyde (CC=O) + COC(=O)NCSC | exchange of groups with methane | 3.1 | 0.0 |
| CSCNC(=O)OCC=O + water (O) ⇌ CSCNC(=O)O + O=CCO | hydrolysis of the C(=O)-O bond | 1.5 | -0.4 |
| CSCNC(=O)OCC=O + hydrogen peroxide (OO) ⇌ CS(=O)CNC(=O)OCC=O + water (O) | oxidation of the sulfur atom with hydrogen peroxide | -51.0 | -49.7 |
| CSCNC(=O)OCC=O + chlorine (ClCl) ⇌ O=CCOC(=O)NCSCCl + hydrogen chloride (Cl) | chlorination of a saturated carbon | -25.4 | -24.8 |
| CSCNC(=O)OCC=O + hydrogen ([H][H]) ⇌ CSCNC(=O)OCCO | hydrogenation of the C=O bond | -19.8 | -11.0 |
| CSCNC(=O)OCC=O + hydrogen cyanide (C#N) ⇌ CSCNC(=O)OCC(O)C#N | addition of hydrogen cyanide to the carbonyl group | -15.1 | -3.5 |
| CSCNC(=O)OCC=O + methane (C) ⇌ formaldehyde (C=O) + CCOC(=O)NCSC | exchange of groups with methane | 8.4 | 6.7 |
| CSCNC(=O)OCC=O + hydroxylamine (NO) ⇌ CSCNC(=O)OCC=NO + water (O) | oxime formation | -12.4 | -11.3 |